**Deprotonation enthalpies of COc1cccc(C(=O)CCl)c1, computed (isolated molecules, 298.15 K, machine-learned potential, ±2 kJ/mol)**

| ion formed | atom | deprotonation enthalpy (kJ/mol) |
| --- | --- | --- |
| COc1cccc(C(=O)[CH-]Cl)c1 | C | 1467 |